**Enthalpies of homolysis (computed, isolated molecules, 298.15 K, some bonds left out, from a machine-learned potential, ±0.02 eV)**

NCC1CCCCC1Br

| bond | radicals formed | enthalpy of homolysis (eV) |
| --- | --- | --- |
| C-Br | NCC1[CH]CCCC1 + bromine atom, [Br] | 3.154 |
| C-C | [CH2]N + BrC1[CH]CCCC1 | 3.423 |
| C-N | amino radical, [NH2] + [CH2]C1CCCCC1Br | 3.757 |
| C-H | N[CH]C1CCCCC1Br + hydrogen atom, [H] | 4.007 |
| C-H | NCC1CCC[CH]C1Br + hydrogen atom, [H] | 4.178 |
| C-H | NCC1CCCC[C]1Br + hydrogen atom, [H] | 4.243 |
| C-H | NCC1C[CH]CCC1Br + hydrogen atom, [H] | 4.296 |
| N-H | [NH]CC1CCCCC1Br + hydrogen atom, [H] | 4.299 |
| C-H | NCC1CC[CH]CC1Br + hydrogen atom, [H] | 4.302 |
| C-H | NCC1[CH]CCCC1Br + hydrogen atom, [H] | 4.308 |

NCC1CCCCC1C(=O)O

| bond | radicals formed | enthalpy of homolysis (eV) |
| --- | --- | --- |
| C-C | [CH2]N + O=C(O)C1[CH]CCCC1 | 3.600 |
| C-N | amino radical, [NH2] + [CH2]C1CCCCC1C(=O)O | 3.752 |
| C-H | NCC1CCCC[C]1C(=O)O + hydrogen atom, [H] | 4.009 |
| C-H | N[CH]C1CCCCC1C(=O)O + hydrogen atom, [H] | 4.017 |
| C-C | NCC1[CH]CCCC1 + O=[C]O | 4.028 |
| C-H | NC[C]1CCCCC1C(=O)O + hydrogen atom, [H] | 4.166 |
| C-H | NCC1[CH]CCCC1C(=O)O + hydrogen atom, [H] | 4.284 |
| C-H | NCC1CC[CH]CC1C(=O)O + hydrogen atom, [H] | 4.291 |
| C-H | NCC1C[CH]CCC1C(=O)O + hydrogen atom, [H] | 4.300 |
| C-H | NCC1CCC[CH]C1C(=O)O + hydrogen atom, [H] | 4.311 |
| N-H | [NH]CC1CCCCC1C(=O)O + hydrogen atom, [H] | 4.371 |
| O-H | NCC1CCCCC1C([O])=O + hydrogen atom, [H] | 4.751 |
| C-O | NCC1CCCCC1[C]=O + hydroxyl radical, [OH] | 4.764 |

NCC1CCCCC1C(F)(F)F

| bond | radicals formed | enthalpy of homolysis (eV) |
| --- | --- | --- |
| C-C | [CH2]N + FC(F)(F)C1[CH]CCCC1 | 3.504 |
| C-N | amino radical, [NH2] + [CH2]C1CCCCC1C(F)(F)F | 3.745 |
| C-H | N[CH]C1CCCCC1C(F)(F)F + hydrogen atom, [H] | 4.042 |
| C-H | NC[C]1CCCCC1C(F)(F)F + hydrogen atom, [H] | 4.241 |
| C-H | NCC1C[CH]CCC1C(F)(F)F + hydrogen atom, [H] | 4.298 |
| C-H | NCC1CCCC[C]1C(F)(F)F + hydrogen atom, [H] | 4.305 |
| C-H | NCC1CC[CH]CC1C(F)(F)F + hydrogen atom, [H] | 4.307 |
| N-H | [NH]CC1CCCCC1C(F)(F)F + hydrogen atom, [H] | 4.308 |
| C-H | NCC1[CH]CCCC1C(F)(F)F + hydrogen atom, [H] | 4.313 |
| C-C | NCC1[CH]CCCC1 + F[C](F)F | 4.321 |
| C-H | NCC1CCC[CH]C1C(F)(F)F + hydrogen atom, [H] | 4.327 |
| C-F | NCC1CCCCC1[C](F)F + fluorine atom, [F] | 5.499 |

NCC1CCCCC1C1CC1

| bond | radicals formed | enthalpy of homolysis (eV) |
| --- | --- | --- |
| C-C | [CH2]N + [CH]1CCCCC1C1CC1 | 3.501 |
| C-N | amino radical, [NH2] + [CH2]C1CCCCC1C1CC1 | 3.696 |
| C-H | N[CH]C1CCCCC1C1CC1 + hydrogen atom, [H] | 4.004 |
| C-H | NCC1CCCC[C]1C1CC1 + hydrogen atom, [H] | 4.199 |
| C-C | NCC1[CH]CCCC1 + [CH]1CC1 | 4.223 |
| C-H | NC[C]1CCCCC1C1CC1 + hydrogen atom, [H] | 4.242 |
| N-H | [NH]CC1CCCCC1C1CC1 + hydrogen atom, [H] | 4.269 |
| C-H | NCC1CC[CH]CC1C1CC1 + hydrogen atom, [H] | 4.277 |
| C-H | NCC1[CH]CCCC1C1CC1 + hydrogen atom, [H] | 4.278 |
| C-H | NCC1C[CH]CCC1C1CC1 + hydrogen atom, [H] | 4.294 |
| C-H | NCC1CCC[CH]C1C1CC1 + hydrogen atom, [H] | 4.301 |
| C-H | NCC1CCCCC1[C]1CC1 + hydrogen atom, [H] | 4.600 |
| C-H | NCC1CCCCC1C1[CH]C1 + hydrogen atom, [H] | 4.706 |

NCC1CCCCC1C=O

| bond | radicals formed | enthalpy of homolysis (eV) |
| --- | --- | --- |
| C-C | [CH2]N + O=CC1[CH]CCCC1 | 3.559 |
| C-C | NCC1[CH]CCCC1 + formyl radical, [CH]=O | 3.606 |
| C-N | amino radical, [NH2] + [CH2]C1CCCCC1C=O | 3.741 |
| C-H | NCC1CCCC[C]1C=O + hydrogen atom, [H] | 3.833 |
| C-H | NCC1CCCCC1[C]=O + hydrogen atom, [H] | 3.874 |
| C-H | N[CH]C1CCCCC1C=O + hydrogen atom, [H] | 3.986 |
| C-H | NC[C]1CCCCC1C=O + hydrogen atom, [H] | 4.224 |
| C-H | NCC1CC[CH]CC1C=O + hydrogen atom, [H] | 4.311 |
| C-H | NCC1[CH]CCCC1C=O + hydrogen atom, [H] | 4.316 |
| C-H | NCC1C[CH]CCC1C=O + hydrogen atom, [H] | 4.317 |
| C-H | NCC1CCC[CH]C1C=O + hydrogen atom, [H] | 4.319 |
| N-H | [NH]CC1CCCCC1C=O + hydrogen atom, [H] | 4.336 |

NCC1CCCCC1Cc1ccccc1

| bond | radicals formed | enthalpy of homolysis (eV) |
| --- | --- | --- |
| C-C | NCC1[CH]CCCC1 + benzyl radical, [CH2]c1ccccc1 | 3.312 |
| C-C | [CH2]N + [CH]1CCCCC1Cc1ccccc1 | 3.497 |
| C-N | amino radical, [NH2] + [CH2]C1CCCCC1Cc1ccccc1 | 3.688 |
| C-H | NCC1CCCCC1[CH]c1ccccc1 + hydrogen atom, [H] | 3.824 |
| C-H | N[CH]C1CCCCC1Cc1ccccc1 + hydrogen atom, [H] | 3.982 |
| C-H | NC[C]1CCCCC1Cc1ccccc1 + hydrogen atom, [H] | 4.218 |
| C-H | NCC1CCCC[C]1Cc1ccccc1 + hydrogen atom, [H] | 4.224 |
| N-H | [NH]CC1CCCCC1Cc1ccccc1 + hydrogen atom, [H] | 4.298 |
| C-H | NCC1CCC[CH]C1Cc1ccccc1 + hydrogen atom, [H] | 4.301 |
| C-H | NCC1C[CH]CCC1Cc1ccccc1 + hydrogen atom, [H] | 4.306 |
| C-H | NCC1CC[CH]CC1Cc1ccccc1 + hydrogen atom, [H] | 4.308 |
| C-H | NCC1[CH]CCCC1Cc1ccccc1 + hydrogen atom, [H] | 4.309 |
| C-C | [CH2]C1CCCCC1CN + phenyl radical, [c]1ccccc1 | 4.487 |
| C-H | NCC1CCCCC1Cc1c[c]ccc1 + hydrogen atom, [H] | 4.871 |
| C-H | NCC1CCCCC1Cc1[c]cccc1 + hydrogen atom, [H] | 4.875 |
| C-H | NCC1CCCCC1Cc1cc[c]cc1 + hydrogen atom, [H] | 4.890 |